Geometry, computed (gas phase, Å, at the energy minimum)

38
C14H18N4OS
C -0.3520 0.7813 -2.4194
H -1.6702 -1.1930 -3.6404
N -1.5957 1.2153 -2.6484
C 0.8792 -1.1580 -1.3089
H -2.1847 -0.3930 1.2329
N -1.8247 2.5110 -2.8484
H 1.7361 -1.6284 -1.7925
H -1.4279 -4.1066 1.9158
O -0.0305 -2.6690 2.1102
C 0.5089 2.9871 -2.5602
C -1.5520 -0.7908 0.4348
H 1.0862 0.7111 3.7134
H 1.6426 2.2565 1.9055
H -1.8234 -0.2709 -0.4809
H 1.7359 1.2670 -2.1485
H -2.0206 -2.5724 2.6074
H 2.3005 0.9471 0.9264
C -0.1855 -0.6782 -2.2440
S -1.9413 -2.5395 0.2129
H -0.0140 1.4865 0.1669
C 0.1511 0.9294 1.0894
C 1.7496 0.3521 2.9211
C 0.1516 -1.2743 2.2045
C -1.3613 -3.0242 1.8584
H -0.6071 1.2687 1.8024
H -0.7787 -2.6104 -2.8315
C -0.8089 3.3681 -2.8084
C 0.7458 1.6489 -2.3548
C 1.5369 1.1966 1.6657
H -0.5709 -0.8563 2.9237
H 1.3010 3.7206 -2.5302
C -0.9138 -1.5453 -2.9541
H 2.1195 -1.4503 2.0424
N 1.4732 -1.0683 2.7255
N 0.9430 -1.1022 -0.0413
H 2.7700 0.4514 3.2882
H -1.0772 4.4013 -2.9775
C -0.0908 -0.5688 0.8422
SMILES: C=C(/C=N\[C@]12CCCN[C@@H]1OCSC2)c1cccnn1